Tautomeric equilibria, calculated (isolated molecules, 298.15 K, machine-learned potential, ±0.03 eV)

tautomer A: tautomer B | ΔH (A to B) (eV) | ΔG (A to B) (eV) | B at equilibrium (%)
COC(=O)CNS(=O)(=O)c1cccc(N)c1: COC(O)=CNS(=O)(=O)c1cccc(N)c1 | 1.099 | 1.089 | <1
COC(=O)C1CCC(C=O)CC1NC(C)=O: COC(O)=C1CCC(C=O)CC1N=C(C)O | 1.464 | 1.529 | <1
COC(=O)C1CCC(C=O)CC1NC(C)=O: C=C(O)NC1CC(C=O)CCC1C(=O)OC | 1.204 | 1.203 | <1
COC(=O)C1CCC(C=O)CC1NC(C)=O: COC(=O)C1CCC(C=O)CC1N=C(C)O | 0.517 | 0.555 | <1
COC(=O)C1CCC(C=O)CC1NC(C)=O: COC(O)=C1CCC(=CO)CC1NC(C)=O | 1.212 | 1.232 | <1
N#CN1CCC(CO)CC1=O: N#CN1CCC(CO)C=C1O | 0.804 | 0.809 | <1
Oc1cc(Cl)ccn1: O=c1cc(Cl)cc[nH]1 | 0.029 | 0.023 | 29
CC(=O)OC=CCCc1ccccc1: C=C(O)OC=CCCc1ccccc1 | 1.147 | 1.145 | <1
CS(=O)(=O)C1CCNC(=O)C1: CS(=O)(=O)C1CCN=C(O)C1 | 0.404 | 0.419 | <1
CS(=O)(=O)C1CCNC(=O)C1: CS(=O)(=O)C1C=C(O)NCC1 | 0.808 | 0.818 | <1